Proton affinities (computed, gas phase, 298.15 K, ±0.6 kcal/mol):

CC(=O)Nc1oc(C=O)cc1Br

{"ion_formed": "CC(=O)Nc1oc(C=[OH+])cc1Br", "atom": "O", "proton_affinity_kcal_per_mol": 214.6}
{"ion_formed": "CC(=[OH+])Nc1oc(C=O)cc1Br", "atom": "O", "proton_affinity_kcal_per_mol": 207.9}

CC(=O)Nc1oc(Cc2ccccc2)cc1Cl

{"ion_formed": "CC(=[OH+])Nc1oc(Cc2ccccc2)cc1Cl", "atom": "O", "proton_affinity_kcal_per_mol": 214.9}

CC(=O)Nc1oc(O)cc1N(C)C

{"ion_formed": "CC(=O)Nc1oc(O)cc1[NH+](C)C", "atom": "N", "proton_affinity_kcal_per_mol": 237.1}
{"ion_formed": "CC(=O)Nc1oc([OH2+])cc1N(C)C", "atom": "O", "proton_affinity_kcal_per_mol": 171.0}

CC(=O)Nc1oc(S(C)(=O)=O)cc1F

{"ion_formed": "CC(=[OH+])Nc1oc(S(C)(=O)=O)cc1F", "atom": "O", "proton_affinity_kcal_per_mol": 203.9}
{"ion_formed": "CC(=O)Nc1oc(S(C)(=O)=[OH+])cc1F", "atom": "O", "proton_affinity_kcal_per_mol": 195.3}